# Geometry, calculated (isolated molecules, Å, at the energy minimum)

## O/N=C/[C@]12CCCCNC[C@H]1CCC2, C11H20N2O

34
O/N=C/[C@]12CCCCNC[C@H]1CCC2 C11H20N2O
H -0.69 -3.21 0.21
H -1.67 -1.11 0.78
C 0.08 0.86 -0.18
H 2.07 -1.05 -1.08
H -0.18 0.11 -2.16
C -0.92 -2.56 -0.65
C 1.29 -1.45 -0.43
H 0.94 2.77 -0.85
H -2.42 -0.64 -2.13
C -0.80 0.57 -1.40
H 3.22 1.96 0.36
H 0.70 -2.77 -1.84
H -1.13 1.54 -1.79
H -1.74 1.76 3.61
O -1.71 2.15 2.73
N 0.27 -2.04 -1.30
C 2.19 1.72 0.63
H -2.85 0.35 -0.75
C -2.06 -0.29 -1.16
H -1.24 2.53 0.48
H 1.76 -2.20 0.22
H -1.41 -3.19 -1.40
C -1.91 -1.48 -0.21
C 2.04 0.30 1.20
H 0.17 -0.78 1.26
C -0.75 1.62 0.82
C 0.81 -0.33 0.50
H 2.93 -0.31 1.00
N -0.89 1.25 2.03
C 1.26 1.76 -0.58
H 1.90 0.33 2.27
H -2.89 -1.96 -0.11
H 1.87 2.46 1.36
H 1.74 1.33 -1.46

Rotational constants (GHz): 0.888, 0.635, 0.488

## O/N=C\[C@]12CCCCNC[C@H]1CCC2, C11H20N2O

34
O/N=C\[C@]12CCCCNC[C@H]1CCC2 C11H20N2O
H -1.78 2.11 -0.54
C 0.02 2.63 -1.61
H 1.21 1.34 -2.94
H -1.47 2.05 3.43
H -2.12 0.43 0.72
C 0.88 -2.83 0.41
H -0.42 0.76 -2.60
H -0.59 3.21 -2.29
H -0.66 3.03 0.44
H -1.60 -0.41 -0.72
C 0.92 0.54 -0.92
C -1.29 -0.13 0.30
C -1.13 -1.40 1.16
C -0.72 2.26 -0.32
H 2.55 -1.68 0.21
H -0.50 -1.18 2.02
H 0.92 3.21 -1.38
H 1.63 0.83 1.56
H 0.30 -1.41 -1.53
C 1.19 -0.93 -1.13
N 0.10 1.48 2.61
H 1.13 -3.62 -0.31
C -0.63 -2.66 0.45
H -1.04 -3.54 0.95
H -1.05 -2.69 -0.56
H 1.97 -1.06 -1.89
N 1.55 -1.57 0.14
C -0.13 0.89 0.18
C 0.44 1.28 -2.17
H 1.23 -3.17 1.39
C 0.58 1.07 1.50
H 1.87 1.01 -0.62
H -2.12 -1.62 1.55
O -1.28 1.76 2.53

Rotational constants (GHz): 0.869, 0.664, 0.473

## O/N=C\[C@]12CCCCNC[C@@H]1CCC2, C11H20N2O

34
O/N=C\[C@]12CCCCNC[C@@H]1CCC2 C11H20N2O
H 1.19 -0.30 2.21
C -1.91 -2.01 0.49
C -1.54 0.14 1.85
O 3.04 -0.44 -0.39
C -2.45 -0.64 0.89
H -2.18 0.70 2.55
H 2.38 1.80 -0.16
H 1.05 2.84 0.35
H 1.71 0.16 -2.29
H -1.21 1.87 0.62
H -3.42 -0.81 1.37
H -2.67 -0.03 0.01
C 0.73 0.62 -2.15
H 1.11 -1.85 -1.00
C 0.02 -0.01 -0.96
H -1.03 0.29 -1.04
H -0.17 1.77 2.03
H 3.91 -0.85 -0.38
H -0.47 -1.92 -1.80
C 0.89 2.07 -1.70
H -0.06 2.59 -1.78
C 0.07 -1.53 -0.92
H -0.97 -0.56 2.45
N -0.46 -2.06 0.33
H 1.62 2.63 -2.29
C 1.31 1.95 -0.23
H -2.15 -2.72 1.29
H -2.43 -2.36 -0.41
N 2.63 -0.63 0.95
C 1.48 -0.12 1.19
H -0.14 -3.01 0.46
H 0.16 0.52 -3.07
C 0.56 0.70 0.32
C -0.61 1.18 1.22

Rotational constants (GHz): 0.985, 0.607, 0.560

## O[C@H](c1ccnnc1)[C@H]1CS1, C7H8N2OS

19
O[C@H](c1ccnnc1)[C@H]1CS1 C7H8N2OS
H -0.36 -0.45 2.27
C -2.10 -0.10 -2.14
H -1.93 -0.95 0.43
H -0.15 0.87 -1.90
O -1.22 -1.57 0.19
H 1.38 0.78 3.61
H 2.20 0.30 -1.08
H 0.30 -1.54 -1.12
H -2.55 -1.07 -1.97
H -2.24 0.33 -3.12
S -2.32 1.08 -0.77
C 1.49 0.63 2.54
C -0.86 0.22 -1.41
C 1.93 0.37 -0.03
C 0.74 -0.17 0.45
C -0.24 -0.83 -0.49
N 2.60 1.14 2.03
C 0.52 -0.04 1.80
N 2.83 1.00 0.72

Rotational constants (GHz): 2.137, 0.571, 0.560

## CCO[C@H](CN(C)[C@H]1CCCCCN1)Sc1ccsc1, C15H26N2OS2

46
CCO[C@H](CN(C)[C@H]1CCCCCN1)Sc1ccsc1 C15H26N2OS2
H 1.38 1.29 -0.30
S -2.88 -3.83 -0.12
H 2.49 0.26 3.38
H -0.34 -1.80 1.63
C -1.43 0.65 -0.48
C -1.30 -3.87 -0.76
H 2.19 -1.45 -3.05
H 0.83 1.24 -3.61
H 0.76 -0.81 0.02
C 1.39 1.95 1.72
H 1.37 -1.77 3.29
H 1.25 3.01 1.50
H -0.62 -4.66 -0.48
C 1.45 0.35 3.70
C -1.07 -2.85 -1.64
H -2.46 1.00 -0.43
H 0.21 -0.35 -4.09
H -4.23 -1.95 -0.92
C 0.68 -0.92 3.29
C 0.90 1.66 3.14
C -3.27 -2.42 -1.01
H -0.15 -2.69 -2.16
N -0.62 1.55 0.32
C -2.21 -2.00 -1.78
O 0.24 0.02 -2.06
C 0.82 0.17 -3.35
H 2.71 -0.27 -4.26
H -0.89 -0.18 2.03
H 1.23 2.48 3.78
C -1.07 0.50 -1.96
C 0.00 -0.81 1.93
H -0.20 1.67 3.17
H -1.70 3.13 -0.51
S -2.29 -0.58 -2.81
H -1.17 1.45 -2.49
H -0.02 3.07 -1.07
H 1.47 0.40 4.79
H 2.81 0.13 -2.54
H -0.09 -1.14 4.03
C 0.77 1.12 0.59
H -1.41 -0.34 -0.03
C 2.22 -0.39 -3.30
H 2.46 1.76 1.69
N 0.88 -0.30 0.88
C -0.68 2.91 -0.20
H -0.40 3.63 0.56

Rotational constants (GHz): 0.348, 0.221, 0.171